# Electron affinities of radicals (calculated, gas phase, 298.15 K, ±3 kJ/mol)

radical: anion | electron affinity (kJ/mol)
CN(C)[C](N)C(=O)OCc1ccccc1: CN(C)[C-](N)C(=O)OCc1ccccc1 | 103
CN(C)C([NH])C(=O)OCc1ccccc1: CN(C)C([NH-])C(=O)OCc1ccccc1 | 165